Geometry (computed, isolated molecules, Å, at the energy minimum)

52
C17H28ClF3O2Si
O -1.71 2.00 -1.18
H -3.15 -3.50 -1.42
H 0.02 2.09 2.36
C -0.03 1.92 1.29
F 0.98 -1.50 4.99
Cl -1.32 -0.70 3.26
C -1.36 -3.60 0.66
H 1.34 3.44 0.83
H 0.56 -3.28 -1.31
C 1.13 3.83 -1.59
C 2.12 -1.91 0.39
C 1.53 1.34 -0.61
H -0.82 -4.16 -1.95
H -0.49 -2.51 -2.50
O 0.20 4.82 -1.12
H 0.12 -2.48 2.81
C 1.07 0.90 0.84
H -1.04 0.85 -3.37
H 2.15 4.06 -1.27
F 1.48 0.27 3.88
C -0.40 4.39 0.13
H -0.26 5.18 0.86
H -1.73 -0.73 0.44
Si 0.63 -0.92 0.92
H -2.85 -1.82 -1.88
C -0.61 2.08 -1.68
C 1.28 -1.05 3.78
H 0.64 1.46 -3.36
H -1.03 1.58 1.04
C 0.24 -1.40 2.74
C 0.36 3.13 0.46
H 1.09 3.85 -2.68
H 2.00 -2.98 0.58
H 2.58 1.63 -0.60
C -1.37 -2.63 -0.52
H -3.48 -2.19 -0.28
C -0.91 -1.22 -0.10
H -1.93 -3.20 1.50
C -0.40 1.69 -3.13
H 2.31 -1.78 -0.68
H -1.79 -4.56 0.37
H 3.01 -1.57 0.93
C -2.80 -2.53 -1.06
H -0.71 2.53 -3.75
H -0.34 -3.80 1.00
H 1.93 1.04 1.50
H -0.80 -0.62 -1.01
C -0.47 -3.18 -1.63
F 2.45 -1.61 3.43
C 0.64 2.56 -0.93
H -1.46 4.22 -0.03
H 1.42 0.55 -1.35

Structure: CC(=O)[C@@]12COC[C@H]1C[C@@H]([Si@](C)(CC(C)(C)C)[C@H](Cl)C(F)(F)F)C2